## Calculated proton affinities (isolated molecules, 298.15 K, ±0.02 eV)

### Cc1ccc2cccc(CN)c2c1

ion formed                atom  proton affinity (eV)
Cc1ccc2cccc(C[NH3+])c2c1  N     9.724

### CSCc1ccc(Cl)cc1

ion formed           atom  proton affinity (eV)
C[SH+]Cc1ccc(Cl)cc1  S     8.741

### N#CCOC=O

ion formed    atom  proton affinity (eV)
[NH+]#CCOC=O  N     7.928
N#CCOC=[OH+]  O     7.621
N#CC[OH+]C=O  O     6.724

### COCC(N)CN(C)C

ion formed          atom  proton affinity (eV)
COCC(N)C[NH+](C)C   N     10.433
COCC([NH3+])CN(C)C  N     10.179

### O=Cc1cc[nH]n1

ion formed         atom  proton affinity (eV)
O=Cc1cc[nH][nH+]1  N     8.951
[OH+]=Cc1cc[nH]n1  O     8.697

### CCOC(=O)c1cccc(F)c1

ion formed               atom  proton affinity (eV)
CCOC(=[OH+])c1cccc(F)c1  O     8.720
CC[OH+]C(=O)c1cccc(F)c1  O     7.804

### C=Cc1cc(N)no1

ion formed          atom  proton affinity (eV)
C=Cc1cc(N)[nH+]o1   N     9.419
C=Cc1cc([NH3+])no1  N     8.694